Tautomers (computed, isolated molecules, 298.15 K, from a machine-learned potential, ±0.4 kcal/mol)

{"tautomer_a": "CC1CCC1=C(N)O", "tautomer_b": "CC1CCC1C(N)=O", "delta_h_a_to_b_kcal_per_mol": -26.0, "delta_g_a_to_b_kcal_per_mol": -25.9}
{"tautomer_a": "CC1CCC1C(=N)O", "tautomer_b": "CC1CCC1C(N)=O", "delta_h_a_to_b_kcal_per_mol": -11.0, "delta_g_a_to_b_kcal_per_mol": -11.8}
{"tautomer_a": "CC1CCC1C=C(O)O", "tautomer_b": "CC1CCC1CC(=O)O", "delta_h_a_to_b_kcal_per_mol": -25.3, "delta_g_a_to_b_kcal_per_mol": -24.9}
{"tautomer_a": "COC(O)=C1CCC1C", "tautomer_b": "COC(=O)C1CCC1C", "delta_h_a_to_b_kcal_per_mol": -29.9, "delta_g_a_to_b_kcal_per_mol": -29.5}